## Conformers, computed (isolated molecules, atoms numbered as in the SMILES, hydrogens last, ±0.4 kJ/mol)

### CN(c1cnc2ccc(B(O)O)cc2n1)[C@H]1C[C@H]2CCCC[C@H]2C1

conformer,shape,energy above the lowest (kJ/mol)
1,C1-N2-C3-C4 -166°; C8-C9-B10-O11 178°; C9-B10-O11-H31 180°; C9-B10-O12-H32 0°; C1-N2-C16-C17 -42°; C17 on C18 axial; C24 on C23 equatorial,0.00
2,C1-N2-C3-C4 -173°; C8-C9-B10-O11 180°; C9-B10-O11-H31 180°; C9-B10-O12-H32 -180°; C1-N2-C16-C17 -49°; C17 on C18 axial; C24 on C23 equatorial,7.55
3,C1-N2-C3-C4 -164°; C8-C9-B10-O11 180°; C9-B10-O11-H31 -180°; C9-B10-O12-H32 -180°; C1-N2-C16-C17 -41°; C17 on C18 axial; C24 on C23 equatorial,9.34
4,C1-N2-C3-C4 -169°; C8-C9-B10-O11 -177°; C9-B10-O11-H31 -179°; C9-B10-O12-H32 0°; C1-N2-C16-C17 -34°,10.87
5,C1-N2-C3-C4 -1°; C8-C9-B10-O11 178°; C9-B10-O11-H31 179°; C9-B10-O12-H32 0°; C1-N2-C16-C17 117°,14.99

### O=C(/C=C/F)OCOC(F)(F)F

conformer,shape,energy above the lowest (kJ/mol)
1,O1-C2-C3-C4 0°; O1-C2-O6-C7 3°; C2-O6-C7-O8 82°; O6-C7-O8-C9 89°; C7-O8-C9-F10 -176°,0.00
2,O1-C2-C3-C4 1°; O1-C2-O6-C7 0°; C2-O6-C7-O8 -176°; O6-C7-O8-C9 -91°; C7-O8-C9-F10 -64°,5.00
3,O1-C2-C3-C4 -2°; O1-C2-O6-C7 4°; C2-O6-C7-O8 83°; O6-C7-O8-C9 -158°; C7-O8-C9-F10 62°,5.73
4,O1-C2-C3-C4 178°; O1-C2-O6-C7 -2°; C2-O6-C7-O8 178°; O6-C7-O8-C9 84°; C7-O8-C9-F10 178°,5.86